# Computed bond strengths of Cc1nc(C(N)=O)co1 (isolated molecules, 298.15 K, ±0.5 kcal/mol)

bond: radicals formed; bond dissociation enthalpy (kcal/mol)
C-C: methyl radical ([CH3]) + NC(=O)c1co[c]n1; 114.5
C-C: Cc1n[c]co1 + N[C]=O; 110.4
C-N: Cc1nc([C]=O)co1 + amino radical ([NH2]); 103.2
C-H: [CH2]c1nc(C(N)=O)co1 + hydrogen atom ([H]); 90.9
N-H: Cc1nc(C([NH])=O)co1 + hydrogen atom ([H]); 115.7
C-H: Cc1nc(C(N)=O)[c]o1 + hydrogen atom ([H]); 122.7